Proton affinities, calculated (gas phase, 298.15 K, ±0.6 kcal/mol):

**FC1CCN(F)C1**

{"ion_formed": "FC1CC[NH+](F)C1", "atom": "N", "proton_affinity_kcal_per_mol": 203.6}

**CCC1CC(SC)C(=O)O1**

{"ion_formed": "CCC1CC(SC)C(=[OH+])O1", "atom": "O", "proton_affinity_kcal_per_mol": 205.2}
{"ion_formed": "CCC1CC([SH+]C)C(=O)O1", "atom": "S", "proton_affinity_kcal_per_mol": 198.1}
{"ion_formed": "CCC1CC(SC)C(=O)[OH+]1", "atom": "O", "proton_affinity_kcal_per_mol": 185.8}

**COCC1CCC(C2CCC2)CC1**

{"ion_formed": "C[OH+]CC1CCC(C2CCC2)CC1", "atom": "O", "proton_affinity_kcal_per_mol": 197.1}

**CC(CS)c1cnnc(C(=O)Nc2cncs2)c1N**

{"ion_formed": "CC(CS)c1c[nH+]nc(C(=O)Nc2cncs2)c1N", "atom": "N", "proton_affinity_kcal_per_mol": 230.1}
{"ion_formed": "CC(CS)c1cnnc(C(=O)Nc2c[nH+]cs2)c1N", "atom": "N", "proton_affinity_kcal_per_mol": 226.9}
{"ion_formed": "CC(CS)c1cn[nH+]c(C(=O)Nc2cncs2)c1N", "atom": "N", "proton_affinity_kcal_per_mol": 216.5}
{"ion_formed": "CC(CS)c1cnnc(C(=O)Nc2cncs2)c1[NH3+]", "atom": "N", "proton_affinity_kcal_per_mol": 213.1}
{"ion_formed": "CC(CS)c1cnnc(C(=[OH+])Nc2cncs2)c1N", "atom": "O", "proton_affinity_kcal_per_mol": 212.5}

**CC(=O)OC1CC(Cc2ccccc2)CCC1=O**

{"ion_formed": "CC(=O)OC1CC(Cc2ccccc2)CCC1=[OH+]", "atom": "O", "proton_affinity_kcal_per_mol": 208.4}
{"ion_formed": "CC(=[OH+])OC1CC(Cc2ccccc2)CCC1=O", "atom": "O", "proton_affinity_kcal_per_mol": 204.7}
{"ion_formed": "CC(=O)[OH+]C1CC(Cc2ccccc2)CCC1=O", "atom": "O", "proton_affinity_kcal_per_mol": 191.6}